**Vibrations, calculated (isolated molecules, harmonic)**

O[C@]1(/N=N/[C@H]2NC[C@H](S)N2)CS1, C5H10N4OS2:

Harmonic vibrations (cm^-1): 27, 48, 67, 120, 142, 183, 237, 311, 322, 332, 365, 406, 429, 438, 496, 530, 580, 630, 644, 662, 681, 733, 806, 851, 886, 920, 926, 964, 972, 1010, 1031, 1065, 1075, 1077, 1148, 1167, 1178, 1227, 1272, 1302, 1325, 1329, 1361, 1390, 1439, 1441, 1460, 1501, 1516, 1577, 2693, 3014, 3062, 3103, 3135, 3138, 3237, 3558, 3601, 3672
Zero-point energy: 4.576 eV
Entropy at 298.15 K (vibrations below 60 cm^-1 counted as 60): 460.0 J/(mol K)
Rotational constants (GHz): 2.195, 0.278, 0.265

O=[N+]([O-])[C@H]1CCC=C[C@H]1B(O)O, C6H10BNO4:

Harmonic vibrations (cm^-1): 36, 74, 108, 126, 143, 199, 283, 338, 367, 370, 446, 492, 495, 510, 521, 582, 604, 654, 684, 729, 792, 845, 865, 892, 940, 966, 992, 1004, 1029, 1033, 1046, 1088, 1118, 1175, 1191, 1217, 1263, 1302, 1337, 1353, 1372, 1380, 1386, 1407, 1426, 1438, 1484, 1496, 1603, 1700, 2991, 3024, 3059, 3081, 3110, 3128, 3138, 3176, 3859, 3884
Zero-point energy: 4.733 eV
Entropy at 298.15 K (vibrations below 60 cm^-1 counted as 60): 432.8 J/(mol K)
Rotational constants (GHz): 1.355, 0.897, 0.681

C#C[C@H](O)[C@H](O)C[S@@](C)=O, C6H10O3S:

Harmonic vibrations (cm^-1): 46, 79, 110, 117, 173, 210, 224, 253, 294, 326, 347, 381, 450, 469, 528, 548, 643, 652, 658, 679, 709, 795, 863, 892, 951, 955, 997, 1040, 1077, 1115, 1126, 1204, 1236, 1271, 1303, 1334, 1340, 1393, 1435, 1443, 1454, 1474, 1477, 2182, 3005, 3024, 3044, 3054, 3127, 3151, 3162, 3462, 3611, 3778
Zero-point energy: 4.257 eV
Entropy at 298.15 K (vibrations below 60 cm^-1 counted as 60): 440.4 J/(mol K)
Rotational constants (GHz): 1.916, 0.678, 0.578

C[Si](C)(C)[C@H](CC(F)F)C(=O)O, C7H14F2O2Si:

Harmonic vibrations (cm^-1): 7, 50, 64, 76, 98, 121, 144, 153, 161, 168, 180, 202, 216, 250, 289, 300, 359, 480, 537, 555, 593, 607, 634, 683, 694, 704, 708, 746, 772, 822, 842, 869, 872, 886, 907, 1042, 1088, 1116, 1134, 1159, 1195, 1257, 1293, 1295, 1302, 1314, 1363, 1373, 1405, 1438, 1456, 1457, 1458, 1468, 1470, 1476, 1484, 1795, 3030, 3030, 3033, 3067, 3071, 3107, 3110, 3112, 3114, 3116, 3118, 3126, 3129, 3766
Zero-point energy: 5.611 eV
Entropy at 298.15 K (vibrations below 60 cm^-1 counted as 60): 527.8 J/(mol K)
Rotational constants (GHz): 1.024, 0.527, 0.447

NC(=O)CBCO, C3H8BNO2:

Harmonic vibrations (cm^-1): 53, 116, 138, 197, 206, 338, 384, 429, 514, 551, 594, 630, 724, 776, 818, 874, 948, 1011, 1078, 1087, 1155, 1207, 1215, 1252, 1252, 1352, 1407, 1460, 1470, 1643, 1768, 2628, 2979, 3018, 3060, 3155, 3547, 3710, 3858
Zero-point energy: 3.261 eV
Entropy at 298.15 K (vibrations below 60 cm^-1 counted as 60): 371.3 J/(mol K)
Rotational constants (GHz): 5.032, 1.689, 1.416

C#Cc1ccc(SC)[nH]1, C7H7NS:

Harmonic vibrations (cm^-1): 17, 117, 122, 200, 202, 245, 326, 429, 460, 463, 532, 568, 606, 633, 661, 685, 749, 768, 848, 962, 982, 994, 1006, 1062, 1164, 1265, 1277, 1358, 1402, 1454, 1473, 1485, 1495, 1594, 2165, 3052, 3144, 3158, 3260, 3274, 3464, 3672
Zero-point energy: 3.273 eV
Entropy at 298.15 K (vibrations below 60 cm^-1 counted as 60): 394.9 J/(mol K)
Rotational constants (GHz): 4.738, 0.717, 0.625